Geometry (computed, gas phase, Å, at the energy minimum)

15
C6H7NO
C -1.9125 0.6729 1.2742
H -2.4127 0.6483 2.2585
C 2.2363 0.0149 -0.7324
O -1.6261 1.7191 0.7510
H -2.4981 -1.3109 0.8462
C -0.1820 -0.1771 -1.0915
H 0.0103 -0.1774 -2.1616
C -1.6153 -0.6892 0.6919
H 0.8248 1.5099 -0.3021
H -0.8238 -1.1239 1.3171
C 0.9198 0.4236 -0.2477
C 3.3044 -0.3411 -1.1608
N -1.2865 -0.6762 -0.7143
H 4.2508 -0.6478 -1.5305
H 0.8106 0.1549 0.8021

Structure: C#CC/C=N\CC=O